Enthalpies of isomers, calculated (isolated molecules, 298.15 K)

**C6H12N2O2S (±0.5 kcal/mol)**

isomer                        relative enthalpy (kcal/mol)
CC(=O)C[C@@H](N)C(=O)NCS      0.0
CSCNC(=O)[C@@H](N)C(C)=O      2.9
CS[C@@H](N)C(=O)NCC(C)=O      5.2
CS[C@@H]1CN(C(N)=O)CCO1       7.5
COCNC(=S)NCC(C)=O             18.1
CSN1CCO[C@@H](C(N)=O)C1       19.6
CC(=O)N[C@@H]1CN(S)CCO1       21.6
CC(=O)ONC(=S)NC(C)C           30.5
C[S@@](=O)NC(=O)NC1CCC1       31.6
CSCNC(=O)[C@@H](N)[C@@H]1CO1  32.5
CS[C@@H](N)C(=O)NC[C@H]1CO1   32.8
CC(=O)NN1CCO[C@@H](S)C1       36.5

**C7H5BrOS (±0.5 kcal/mol)**

isomer              relative enthalpy (kcal/mol)
O=Cc1cc(Br)ccc1S    0.0
O=Cc1cc(S)cc(Br)c1  0.7
O=C=C(CBr)c1cccs1   20.1
O=C=C(Br)Cc1cccs1   27.1

**C7H8ClNO3 (±0.2 kcal/mol)**

isomer                                  relative enthalpy (kcal/mol)
O=C1NC(=O)[C@@H](CCl)[C@@H]1[C@@H]1CO1  0.0
O=C1NC(=O)[C@@H](CCl)[C@@H]1[C@H]1CO1   0.0
O=C1NC(=O)[C@@H](CCl)[C@H]1[C@@H]1CO1   0.7
O=C1NC(=O)[C@@H](CCl)[C@H]1[C@H]1CO1    1.4

**C6H13BO3S (±0.5 kcal/mol)**

isomer                        relative enthalpy (kcal/mol)
C[C@@]1(B(O)O)CSC[C@@H](O)C1  0.0
CC(C)CC(=S)OCB(O)O            10.9

**C5H4N2O3 (±0.2 kcal/mol)**

isomer                      relative enthalpy (kcal/mol)
N#C/C=C/C(=O)C[N+](=O)[O-]  0.0
N#C/C=C\C(=O)C[N+](=O)[O-]  1.1

**C4H6FNO2S (±0.19 kcal/mol)**

isomer                           relative enthalpy (kcal/mol)
C[S@@](=O)[C@@H]1C(=O)N[C@H]1F   0.0
C[S@@](=O)[C@H]1C(=O)N[C@@H]1F   1.0
C[S@@](=O)[C@H]1C(=O)N[C@H]1F    2.2
C[S@@](=O)[C@@H]1C(=O)N[C@@H]1F  3.5